Calculated conformers (isolated molecules, atoms numbered as in the SMILES, hydrogens last, from a machine-learned potential, ±0.4 kJ/mol):

**C=C[C@]1(C#N)CCCC[C@H](C(F)(F)F)C1**

conformer: shape, energy above the lowest (kJ/mol)
1: C1-C2-C3-C4 -2°; C9-C10-C11-F12 -61°, 0.0
2: C1-C2-C3-C4 -135°; C9-C10-C11-F12 60°, 3.5
3: C1-C2-C3-C4 129°; C9-C10-C11-F12 60°, 3.6
4: C1-C2-C3-C4 -120°; C9-C10-C11-F12 178°, 5.4
5: C1-C2-C3-C4 -3°; C9-C10-C11-F12 177°, 12.3

**C=C[C@]1(C#N)CCCC[C@@H](C(F)(F)F)C1**

1: C1-C2-C3-C4 5°; C9-C10-C11-F12 -57°, 0.0
2: C1-C2-C3-C4 -120°; C9-C10-C11-F12 -178°, 3.1
3: C1-C2-C3-C4 1°; C9-C10-C11-F12 61°, 10.1
4: C1-C2-C3-C4 2°; C9-C10-C11-F12 67°, 11.2
5: C1-C2-C3-C4 -97°; C9-C10-C11-F12 -172°, 11.5

**FC(F)(F)Oc1cscn1**

1: F1-C2-O5-C6 180°; C2-O5-C6-C7 0°, 0.0
2: F1-C2-O5-C6 -61°; C2-O5-C6-C7 179°, 1.5